## Computed electron affinities of radicals (isolated molecules, 298.15 K, machine-learned potential, ±2 kJ/mol)

radical                        anion                           electron affinity (kJ/mol)
[O]C(=O)c1nc(O)cs1             O=C([O-])c1nc(O)cs1             389.5
[O]c1csc(C(=O)O)n1             O=C(O)c1nc([O-])cs1             287.7
[O]C(=O)c1nc([N+](=O)[O-])cs1  O=C([O-])c1nc([N+](=O)[O-])cs1  436.2
[O]C(=O)c1nc(C=O)cs1           O=Cc1csc(C(=O)[O-])n1           414.3